Dissociation curves of C#CC#N and FC(F)F, N···H (computed, gas phase, molecules kept rigid in the shapes that they have in contact, zero with the same shapes far apart, ±0.4 kJ/mol)

distance (Å)  energy (kJ/mol)
1.98          -6.6
2.18          -12.3
2.38          -13.5
2.58          -12.8
2.78          -11.5
3.08          -9.3
3.38          -7.4
3.88          -5.1
4.38          -3.7
5.38          -2.1
6.38          -1.4
8.38          -0.7